Geometry and vibrations, calculated (gas phase, Å, at the energy minimum)

**NC=C=O, C2H3NO**

Harmonic vibrations (cm^-1): 147, 209, 534, 586, 678, 751, 1056, 1210, 1212, 1390, 1662, 2170, 3209, 3535, 3623
Zero-point energy: 131.4 kJ/mol
Entropy at 298.15 K (vibrations below 60 cm^-1 counted as 60): 285.1 J/(mol K)
Rotational constants (GHz): 40.090, 4.735, 4.333

7
NC=C=O
H -1.44 0.37 -0.78
O 0.31 -0.78 2.19
N -0.50 0.11 -1.04
H 1.27 1.05 -0.18
H -0.50 -0.86 -1.35
C 0.39 -0.24 1.16
C 0.46 0.36 -0.01

**O=C=CC(F)F, C3H2F2O**

Harmonic vibrations (cm^-1): 65, 169, 345, 436, 545, 570, 609, 631, 1078, 1081, 1124, 1144, 1338, 1369, 1487, 2210, 3108, 3233
Zero-point energy: 122.9 kJ/mol
Entropy at 298.15 K (vibrations below 60 cm^-1 counted as 60): 323.2 J/(mol K)
Rotational constants (GHz): 8.900, 1.934, 1.719

8
O=C=CC(F)F
C 0.57 -0.35 -0.62
H -0.18 -0.85 -1.23
F 1.26 0.51 -1.42
O -2.44 0.33 0.95
H 0.63 0.91 1.22
C -0.01 0.37 0.54
C -1.30 0.35 0.76
F 1.47 -1.28 -0.21

**O=C=CC=O, C3H2O2**

Harmonic vibrations (cm^-1): 150, 167, 494, 563, 612, 624, 999, 1094, 1127, 1329, 1453, 1742, 2192, 2947, 3233
Zero-point energy: 112.0 kJ/mol
Entropy at 298.15 K (vibrations below 60 cm^-1 counted as 60): 296.1 J/(mol K)
Rotational constants (GHz): 41.978, 2.496, 2.356

7
O=C=CC=O
C 0.64 -0.45 -0.73
C -0.47 -0.23 0.19
O 0.75 -1.45 -1.41
C -0.51 0.88 0.91
H 1.39 0.35 -0.77
O -0.52 1.86 1.52
H -1.26 -0.96 0.30

**O=C=CCO, C3H4O2**

Harmonic vibrations (cm^-1): 96, 199, 304, 396, 543, 598, 635, 903, 1056, 1076, 1135, 1212, 1347, 1414, 1436, 1518, 2185, 3032, 3114, 3220, 3837
Zero-point energy: 175.0 kJ/mol
Entropy at 298.15 K (vibrations below 60 cm^-1 counted as 60): 310.0 J/(mol K)
Rotational constants (GHz): 19.805, 2.459, 2.394

9
O=C=CCO
C 0.26 -0.64 -0.39
O -1.62 0.75 0.28
O 2.24 -1.29 0.95
H -1.58 0.27 1.12
C -0.32 0.74 -0.28
H 0.36 1.38 0.29
H -0.19 -1.39 -1.02
H -0.44 1.17 -1.27
C 1.31 -1.00 0.32

**O=C=CO, C2H2O2**

Harmonic vibrations (cm^-1): 224, 279, 489, 575, 680, 1037, 1181, 1278, 1431, 2185, 3218, 3822
Zero-point energy: 98.1 kJ/mol
Entropy at 298.15 K (vibrations below 60 cm^-1 counted as 60): 278.5 J/(mol K)
Rotational constants (GHz): 48.414, 4.713, 4.349

6
O=C=CO
H 0.95 -1.55 -0.33
O -0.61 1.93 -0.96
H 0.02 0.02 1.46
O 0.02 -1.32 -0.22
C -0.34 0.99 -0.34
C -0.05 -0.08 0.39

**CP(C)/C=C/B(O)O, C4H10BO2P**

Harmonic vibrations (cm^-1): 40, 91, 109, 134, 194, 202, 218, 250, 289, 342, 419, 491, 508, 556, 638, 680, 730, 770, 812, 820, 839, 899, 924, 967, 1012, 1018, 1033, 1212, 1313, 1318, 1329, 1371, 1426, 1467, 1468, 1478, 1483, 1627, 3028, 3032, 3113, 3119, 3122, 3122, 3128, 3129, 3864, 3896
Zero-point energy: 377.0 kJ/mol
Entropy at 298.15 K (vibrations below 60 cm^-1 counted as 60): 420.7 J/(mol K)
Rotational constants (GHz): 3.516, 0.730, 0.645

18
CP(C)/C=C/B(O)O
O 1.94 2.98 1.03
H -0.03 3.52 2.23
P -0.53 -1.75 0.15
B 0.86 2.16 1.18
H 1.71 -1.92 -0.80
H -1.95 -0.74 -1.59
O -0.19 2.63 1.91
H 0.64 -0.99 -1.87
C -0.31 -0.05 0.71
C 0.78 0.73 0.57
H -1.14 0.34 1.30
H 1.62 0.34 -0.00
H 2.64 2.59 0.50
C -2.06 -1.52 -0.84
H -2.88 -1.26 -0.17
C 0.70 -1.85 -1.21
H 0.51 -2.76 -1.77
H -2.32 -2.46 -1.33